Reaction thermochemistry, computed (isolated molecules, 298.15 K, ±3 kJ/mol):

reaction: type; heat of reaction (kJ/mol); ΔG (kJ/mol)
FC1CCCC(C(F)(F)F)O1 + methane (C) → CC1CCCC(F)O1 + fluoroform (FC(F)F): exchange of groups with methane; 19; 12
FC1CCCC(C(F)(F)F)O1 + chlorine (ClCl) → FC1CC(Cl)CC(C(F)(F)F)O1 + hydrogen chloride (Cl): chlorination of a saturated carbon; -125; -122
FC1CCCC(C(F)(F)F)O1 + chlorine (ClCl) → FC1(Cl)CCCC(C(F)(F)F)O1 + hydrogen chloride (Cl): chlorination of a saturated carbon; -125; -122